# Electron affinities of radicals (calculated, gas phase, 298.15 K, ±0.6 kcal/mol)

radical: anion | electron affinity (kcal/mol)
- [CH2]C(=O)c1nc(O)[nH]c1C(=O)CS(C)(=O)=O: [CH2-]C(=O)c1nc(O)[nH]c1C(=O)CS(C)(=O)=O | 65.9
- CC(=O)c1nc([O])[nH]c1C(=O)CS(C)(=O)=O: CC(=O)c1nc([O-])[nH]c1C(=O)CS(C)(=O)=O | 78.8
- CC(=O)C1=C(C(=O)CS(C)(=O)=O)[N]C(O)=N1: CC(=O)c1nc(O)[n-]c1C(=O)CS(C)(=O)=O | 83.0
- CC(=O)c1nc(O)[nH]c1C(=O)[CH]S(C)(=O)=O: CC(=O)c1nc(O)[nH]c1C(=O)[CH-]S(C)(=O)=O | 81.7
- [CH2]S(=O)(=O)CC(=O)c1[nH]c(O)nc1C(C)=O: [CH2-]S(=O)(=O)CC(=O)c1[nH]c(O)nc1C(C)=O | 65.5
- [CH2]C(=O)c1nc2nncnc2cc1C=NO: [CH2-]C(=O)c1nc2nncnc2cc1C=NO | 63.5
- CC(=O)c1nc2nncnc2cc1C=N[O]: CC(=O)c1nc2nncnc2cc1C=N[O-] | 65.5
- CC(=O)C1=C(C)[N]C=N1: CC(=O)c1nc[n-]c1C | 71.1